Distorted molecules, computed positions (Å), relaxed positions (Å), forces (eV/Å, ±0.009) and work on the way back, half of force times distance (eV). Atoms in the order of the SMILES, hydrogens last

**CS(=O)(=O)CS(=O)(=O)O**

atom x y z x0 y0 z0 Fx Fy Fz work
C1 -1.435 0.483 1.275 -1.435 0.483 1.275 -0.004 0.001 -0.014 0.000
S2 0.311 0.410 1.105 0.311 0.410 1.105 0.225 0.115 -0.150 0.000
O3 0.739 -0.935 1.405 0.739 -0.935 1.405 -0.066 -0.036 0.052 0.000
O4 0.901 1.510 1.799 0.901 1.510 1.799 -0.057 -0.015 0.057 0.000
C5 0.622 0.673 -0.640 0.622 0.673 -0.640 0.255 0.015 -0.067 0.000
S6 0.296 -0.758 -1.652 0.296 -0.758 -1.652 18.672 6.083 -4.260 0.000
O7 -0.870 -1.131 -1.390 -1.030 -1.182 -1.355 -19.605 -6.308 4.276 1.804
O8 0.692 -0.457 -2.976 0.692 -0.457 -2.976 0.247 0.077 0.037 0.000
O9 1.333 -1.779 -1.091 1.333 -1.779 -1.091 0.326 -0.040 0.090 0.000
H10 -1.883 -0.266 0.629 -1.883 -0.266 0.629 -0.027 0.000 0.032 0.000
H11 -1.768 1.487 1.028 -1.768 1.487 1.028 -0.005 0.000 -0.001 0.000
H12 -1.628 0.267 2.324 -1.628 0.267 2.324 -0.021 -0.013 -0.009 0.000
H13 0.002 1.491 -1.001 0.002 1.491 -1.001 0.014 0.028 0.015 0.000
H14 1.675 0.935 -0.720 1.675 0.935 -0.720 -0.011 0.086 0.067 0.000
H15 1.173 -1.877 -0.128 1.173 -1.877 -0.128 0.057 0.005 -0.127 0.000

Sum of the work: 1.804 eV. Energy above the relaxed shape: 1.496 eV

**CCC[SiH2][N+](=O)[O-]**

atom x y z x0 y0 z0 Fx Fy Fz work
C1 -2.284 -0.429 0.639 -2.282 -0.428 0.667 -0.057 0.353 2.151 0.030
C2 -1.040 -0.140 -0.169 -1.042 -0.162 -0.176 0.168 -1.483 0.353 0.015
C3 0.066 0.509 0.636 0.073 0.504 0.638 0.395 -0.717 0.096 0.003
Si4 1.570 0.900 -0.343 1.582 0.893 -0.351 -0.189 0.008 -0.123 -0.001
N5 2.255 -0.693 -0.957 2.291 -0.709 -0.951 -0.048 -1.279 1.298 0.013
O6 3.028 -0.653 -1.889 3.029 -0.671 -1.934 0.565 0.315 -1.074 0.022
O7 2.049 -1.743 -0.308 2.029 -1.735 -0.323 -0.269 0.873 -0.280 0.008
H8 -3.089 -0.889 0.094 -3.069 -0.894 0.076 -0.166 -0.155 -0.419 0.002
H9 -2.701 0.482 1.149 -2.674 0.499 1.083 0.408 -0.564 -0.697 0.024
H10 -2.041 -1.100 1.500 -2.045 -1.094 1.497 -0.112 0.311 -0.723 0.002
H11 -0.665 -1.079 -0.601 -0.673 -1.102 -0.587 -0.079 0.090 0.228 0.001
H12 -1.294 0.437 -1.005 -1.305 0.471 -1.026 -0.371 1.154 -1.227 0.035
H13 0.362 -0.148 1.466 0.367 -0.139 1.471 -0.054 0.154 -0.123 0.000
H14 -0.291 1.418 1.062 -0.289 1.440 1.078 -0.297 0.879 0.503 0.013
H15 1.322 1.672 -1.558 1.313 1.651 -1.580 -0.073 0.045 -0.134 0.001
H16 2.678 1.477 0.406 2.691 1.474 0.419 0.177 0.016 0.168 0.002

Sum of the work: 0.172 eV. Energy above the relaxed shape: 0.169 eV

**CC(=O)NCC(=S)OCCc1ccccc1**

atom x y z x0 y0 z0 Fx Fy Fz work
C1 -5.040 3.556 -0.726 -5.104 3.534 -0.746 -2.265 -0.849 0.755 0.074
C2 -4.427 2.583 0.197 -4.367 2.619 0.199 2.935 1.251 6.244 0.117
O3 -4.176 2.873 1.454 -4.181 2.901 1.367 -1.463 -0.678 -4.295 0.181
N4 -3.908 1.425 -0.249 -3.928 1.449 -0.357 -3.398 1.764 -7.842 0.479
C5 -2.981 0.683 0.335 -2.988 0.625 0.343 1.358 -4.462 4.158 0.141
C6 -1.684 0.514 -0.338 -1.649 0.509 -0.348 2.358 0.659 -1.376 0.046
S7 -1.311 1.164 -1.858 -1.287 1.129 -1.812 -0.539 -0.908 1.776 0.050
O8 -0.789 -0.171 0.437 -0.836 -0.202 0.419 -2.027 1.242 -1.248 0.040
C9 0.498 -0.403 -0.107 0.498 -0.460 -0.054 -1.807 -6.376 2.005 0.235
C10 1.162 -1.286 1.020 1.203 -1.269 1.015 1.168 2.098 -0.353 0.043
C11 2.588 -1.580 0.632 2.608 -1.581 0.574 -0.498 -1.995 -1.869 0.050
C12 3.666 -0.770 0.831 3.650 -0.695 0.842 -0.623 4.113 2.269 0.172
C13 4.953 -0.967 0.450 4.940 -0.959 0.392 0.577 -2.640 -2.032 0.045
C14 5.217 -2.141 -0.329 5.200 -2.116 -0.334 -1.376 2.113 2.005 0.033
C15 4.161 -2.978 -0.568 4.168 -3.007 -0.606 0.297 -2.498 -2.032 0.076
C16 2.856 -2.706 -0.184 2.881 -2.738 -0.155 0.598 0.766 1.446 0.016
H17 -4.377 4.333 -1.008 -4.419 4.316 -1.068 0.710 0.513 -0.235 -0.012
H18 -5.430 3.004 -1.561 -5.481 3.012 -1.623 -0.030 0.093 -0.798 0.026
H19 -5.926 3.984 -0.209 -5.926 4.000 -0.212 0.722 -0.063 -0.295 0.000
H20 -3.929 1.333 -1.382 -3.912 1.395 -1.362 0.065 0.222 3.614 0.044
H21 -2.867 1.052 1.362 -2.837 1.059 1.332 0.455 0.206 -0.151 0.010
H22 -3.338 -0.413 0.580 -3.366 -0.390 0.485 0.462 1.562 -0.650 0.042
H23 1.008 0.402 -0.292 0.996 0.492 -0.236 2.651 4.816 -0.676 0.182
H24 0.459 -0.974 -1.040 0.439 -0.998 -1.000 -0.328 0.004 0.107 0.005
H25 0.661 -2.210 1.198 0.649 -2.191 1.190 -0.685 -0.488 -0.108 0.000
H26 1.151 -0.692 1.955 1.211 -0.703 1.947 -0.095 -0.323 -0.453 0.001
H27 3.482 0.230 1.339 3.452 0.204 1.412 0.067 -1.345 -0.333 0.004
H28 5.736 -0.284 0.650 5.739 -0.265 0.611 0.433 0.635 0.267 0.001
H29 6.184 -2.343 -0.638 6.203 -2.325 -0.681 1.610 -0.506 -0.639 0.024
H30 4.376 -3.937 -1.174 4.364 -3.910 -1.167 -0.504 1.624 1.041 0.029
H31 2.113 -3.432 -0.371 2.079 -3.435 -0.365 -0.830 -0.551 -0.303 0.014

Sum of the work: 2.168 eV. Energy above the relaxed shape: 2.210 eV

**COCCOC(=N)CCC(C)=O**

atom x y z x0 y0 z0 Fx Fy Fz work
C1 -2.666 0.750 -0.811 -2.686 0.769 -0.832 0.975 1.892 -2.672 0.036
O2 -1.893 -0.413 -0.851 -1.869 -0.380 -0.843 0.101 1.457 -0.171 0.025
C3 -1.857 -0.898 0.438 -1.843 -0.998 0.427 2.124 -5.681 -2.444 0.312
C4 -0.720 -2.052 0.389 -0.793 -2.076 0.416 -2.984 -0.113 1.511 0.131
O5 0.541 -1.504 0.242 0.511 -1.506 0.270 0.945 0.687 1.847 0.011
C6 1.092 -0.921 1.439 1.057 -0.962 1.375 -1.284 -1.662 -2.393 0.133
N7 0.583 -1.105 2.591 0.540 -1.127 2.521 -3.249 -3.161 -6.110 0.318
C8 2.290 -0.183 0.929 2.305 -0.192 1.025 1.652 -0.110 5.296 0.267
C9 2.170 0.467 -0.339 2.221 0.459 -0.347 4.404 -0.835 -3.029 0.128
C10 1.070 1.327 -0.551 1.012 1.359 -0.491 -4.441 3.120 4.343 0.309
C11 0.565 1.632 -1.870 0.586 1.687 -1.894 0.743 2.354 -1.451 0.090
O12 0.436 1.809 0.461 0.418 1.777 0.480 2.063 -1.494 -2.608 -0.019
H13 -2.692 1.211 -1.848 -2.686 1.177 -1.839 -0.028 -0.736 1.040 0.017
H14 -3.645 0.543 -0.524 -3.714 0.520 -0.550 -1.877 -0.449 0.539 0.063
H15 -2.281 1.551 -0.179 -2.295 1.517 -0.137 0.402 -0.267 0.340 0.009
H16 -1.669 -0.267 1.196 -1.613 -0.264 1.205 0.796 2.759 2.325 0.037
H17 -2.730 -1.468 0.627 -2.818 -1.447 0.652 -1.359 -0.363 0.463 0.062
H18 -0.829 -2.629 1.366 -0.842 -2.662 1.331 0.370 0.579 -1.200 0.009
H19 -0.987 -2.735 -0.460 -0.920 -2.716 -0.454 0.647 0.776 0.604 0.031
H20 1.097 -0.665 3.184 1.086 -0.633 3.218 3.945 3.576 5.156 0.123
H21 2.464 0.558 1.763 2.463 0.559 1.796 -0.023 -0.295 -0.901 -0.015
H22 3.220 -0.815 1.016 3.154 -0.878 1.048 -1.092 0.293 -0.427 0.020
H23 2.285 -0.288 -1.130 2.193 -0.291 -1.136 -0.700 0.137 -0.052 0.032
H24 3.184 0.993 -0.551 3.107 1.074 -0.530 -1.618 -0.104 0.436 0.063
H25 -0.055 2.540 -1.927 -0.085 2.541 -1.893 -0.227 -0.635 0.701 0.015
H26 1.413 1.978 -2.479 1.448 1.879 -2.533 -0.018 -0.909 -0.409 0.056
H27 0.038 0.792 -2.242 0.061 0.815 -2.286 -0.268 -0.818 -0.734 0.004

Sum of the work: 2.266 eV. Energy above the relaxed shape: 2.228 eV

**CCOC(=O)/C=C/c1ccccc1**

atom x y z x0 y0 z0 Fx Fy Fz work
C1 1.346 1.957 -4.532 1.386 1.956 -4.523 1.230 1.482 -1.215 0.018
C2 0.620 0.729 -4.102 0.717 0.723 -3.972 2.323 -3.429 3.619 0.358
O3 0.604 0.878 -2.487 0.666 0.868 -2.542 -2.050 -1.251 -1.837 -0.007
C4 -0.033 -0.212 -1.794 0.098 -0.162 -1.890 3.159 0.369 -5.412 0.476
O5 -0.275 -1.253 -2.410 -0.334 -1.144 -2.445 -0.571 1.749 1.603 0.084
C6 0.089 0.101 -0.425 0.085 0.082 -0.436 -1.646 -2.075 2.498 0.009
C7 -0.416 -0.915 0.342 -0.452 -0.831 0.384 -0.310 2.803 3.439 0.196
C8 -0.615 -0.809 1.937 -0.547 -0.753 1.842 1.685 -0.336 -7.894 0.423
C9 -1.092 -1.815 2.551 -1.162 -1.804 2.526 -4.130 -4.659 1.095 0.105
C10 -1.226 -1.634 3.988 -1.278 -1.784 3.911 -12.236 -25.282 -14.911 2.788
C11 -0.823 -0.854 4.640 -0.774 -0.710 4.633 11.400 23.793 16.896 1.933
C12 -0.145 0.462 3.944 -0.157 0.344 3.963 -5.513 -11.541 -3.430 0.681
C13 -0.148 0.214 2.636 -0.046 0.324 2.581 4.534 8.726 -0.226 0.717
H14 0.782 2.906 -4.232 0.824 2.850 -4.259 0.707 -1.329 -0.629 0.061
H15 2.450 2.090 -4.162 2.396 2.054 -4.130 -2.238 -0.670 -0.302 0.068
H16 1.455 1.880 -5.670 1.440 1.890 -5.607 -0.335 0.465 1.405 0.049
H17 1.300 -0.306 -4.144 1.268 -0.185 -4.210 -1.818 2.775 -0.474 0.213
H18 -0.390 0.485 -4.493 -0.298 0.605 -4.346 0.690 0.614 0.444 0.101
H19 0.460 1.068 -0.102 0.517 1.009 -0.091 -0.026 -0.415 -0.029 0.011
H20 -0.929 -1.740 -0.108 -0.859 -1.723 -0.079 0.218 -0.439 -0.293 0.000
H21 -1.623 -2.657 1.894 -1.553 -2.642 1.962 1.387 1.535 2.115 0.132
H22 -1.842 -2.729 4.420 -1.758 -2.606 4.423 1.757 3.247 -0.714 0.272
H23 -0.817 -0.673 5.760 -0.857 -0.693 5.711 -0.392 -0.908 -1.464 0.053
H24 0.174 1.081 4.542 0.238 1.181 4.520 3.436 6.745 5.175 0.390
H25 0.404 1.110 2.077 0.436 1.150 2.075 -1.265 -1.968 0.539 -0.060

Sum of the work: 9.073 eV. Energy above the relaxed shape: 8.464 eV